Geometry and vibrations of C=C[C@@H]1C[C@H]1S, C5H8S, computed (gas phase, Å, at the energy minimum)

Vibrational wavenumbers, cm⁻¹: 64, 166, 236, 259, 298, 362, 538, 634, 728, 799, 870, 910, 936, 970, 999, 1014, 1065, 1081, 1104, 1120, 1141, 1232, 1286, 1329, 1410, 1462, 1491, 1690, 2691, 3146, 3153, 3156, 3166, 3176, 3242, 3245
Zero-point energy: 300 kJ/mol
Entropy at 298.15 K (vibrations below 60 cm^-1 counted as 60): 345.2 J/(mol K)
Rotational constants (GHz): 9.109, 1.426, 1.331

14
C=C[C@@H]1C[C@H]1S C5H8S
H 2.3821 -0.4994 0.1854
H -0.7610 0.0265 1.5515
H -0.7759 0.2269 -1.5092
C -0.9245 0.5867 0.6423
C 1.7779 -1.3504 -0.0968
H 1.1823 1.2601 0.6605
C -0.2210 0.0696 -0.5939
H 0.0906 2.2513 -0.4121
H -0.0400 -2.0935 -0.7988
H 2.2393 -2.3253 -0.0409
C 0.5180 -1.2100 -0.5087
H -3.2472 0.3299 0.3185
C 0.2705 1.3108 0.0861
S -2.4912 1.4168 0.5159